Relaxed molecules, calculated positions (Å). Atoms in the order of the SMILES, hydrogens last

atom x y z
C1 2.589 0.675 1.125
N2 1.308 0.081 0.777
C3 1.056 -0.176 -0.428
C4 1.899 0.023 -1.655
C5 1.251 1.030 -2.615
C6 1.060 2.328 -1.967
N7 0.923 3.334 -1.415
O8 -0.149 -0.704 -0.804
C9 -1.141 -0.801 0.169
C10 -1.775 0.344 0.628
C11 -2.819 0.213 1.533
C12 -3.221 -1.047 1.967
C13 -2.575 -2.181 1.492
C14 -1.524 -2.062 0.587
H15 2.678 1.683 0.720
H16 3.432 0.079 0.771
H17 2.655 0.740 2.207
H18 1.996 -0.930 -2.174
H19 2.891 0.364 -1.372
H20 0.280 0.662 -2.939
H21 1.874 1.169 -3.497
H22 -1.443 1.314 0.287
H23 -3.319 1.098 1.900
H24 -4.037 -1.143 2.670
H25 -2.885 -3.163 1.825
H26 -1.006 -2.930 0.207

Bonds of each atom but hydrogen, with their lengths:
C1: N2 1.454, H15 1.090, H16 1.091, H17 1.086
N2: C1 1.454, C3 1.258
C3: N2 1.258, C4 1.502, O8 1.368
C4: C3 1.502, C5 1.535, H18 1.089, H19 1.086
C5: C4 1.535, C6 1.463, H20 1.088, H21 1.089
C6: C5 1.463, N7 1.156
N7: C6 1.156
O8: C3 1.368, C9 1.393
C9: O8 1.393, C10 1.387, C14 1.383
C10: C9 1.387, C11 1.388, H22 1.080
C11: C10 1.388, C12 1.392, H23 1.081
C12: C11 1.392, C13 1.389, H24 1.081
C13: C12 1.389, C14 1.392, H25 1.082
C14: C9 1.383, C13 1.392, H26 1.080

Double bond: N2=C3
Triple bond: C6#N7
Aromatic bonds: C9:C10, C9:C14, C10:C11, C11:C12, C12:C13, C13:C14

SMILES: C/N=C(\CCC#N)Oc1ccccc1

---

atom x y z
C1 3.094 -2.038 -2.156
C2 2.373 -0.926 -2.022
C3 2.404 -0.036 -0.813
C4 1.063 0.027 -0.143
C5 0.337 1.140 -0.035
C6 -1.018 1.242 0.613
C7 -0.917 2.227 1.760
O8 -1.375 3.342 1.748
C9 -1.563 -0.062 1.135
C10 -3.050 -0.209 1.290
C11 -2.325 -0.961 0.208
H12 3.028 -2.649 -3.044
H13 3.772 -2.363 -1.377
H14 1.698 -0.628 -2.816
H15 2.707 0.973 -1.102
H16 3.153 -0.417 -0.114
H17 0.669 -0.912 0.231
H18 0.737 2.069 -0.432
H19 -1.724 1.675 -0.101
H20 -0.367 1.850 2.644
H21 -0.952 -0.548 1.885
H22 -3.420 -0.768 2.135
H23 -3.662 0.631 0.995
H24 -2.209 -2.028 0.323
H25 -2.451 -0.625 -0.811

Bonds of each atom but hydrogen, with their lengths:
C1: C2 1.332, H12 1.080, H13 1.083
C2: C1 1.332, C3 1.502, H14 1.084
C3: C2 1.502, C4 1.500, H15 1.092, H16 1.093
C4: C3 1.500, C5 1.333, H17 1.085
C5: C4 1.333, C6 1.505, H18 1.087
C6: C5 1.505, C7 1.515, C9 1.507, H19 1.093
C7: C6 1.515, O8 1.205, H20 1.107
O8: C7 1.205
C9: C6 1.507, C10 1.502, C11 1.499, H21 1.083
C10: C9 1.502, C11 1.504, H22 1.079, H23 1.080
C11: C9 1.499, C10 1.504, H24 1.079, H25 1.080

Double bonds: C1=C2, C4=C5, C7=O8

SMILES: C=CC/C=C/[C@H](C=O)C1CC1

---

atom x y z
N1 5.325 -0.914 2.333
C2 3.977 -0.604 2.129
C3 2.984 -1.556 2.363
C4 1.650 -1.267 2.106
C5 1.274 -0.021 1.611
C6 -0.161 0.284 1.277
O7 -1.002 -0.489 2.114
C8 -0.445 -0.025 -0.192
C9 -1.855 0.312 -0.616
O10 -2.718 0.598 0.191
C11 -2.139 0.273 -2.097
C12 -3.601 0.504 -2.416
C13 -3.857 0.506 -3.895
O14 -3.026 0.363 -4.755
O15 -5.163 0.691 -4.171
C16 2.266 0.928 1.383
C17 3.602 0.646 1.632
H18 5.905 -0.114 2.522
H19 5.477 -1.638 3.017
H20 3.260 -2.528 2.750
H21 0.889 -2.006 2.307
H22 -0.343 1.350 1.448
H23 -1.901 -0.230 1.885
H24 -0.282 -1.092 -0.370
H25 0.258 0.505 -0.840
H26 -1.512 1.023 -2.583
H27 -1.794 -0.684 -2.493
H28 -4.232 -0.258 -1.960
H29 -3.948 1.452 -2.007
H30 -5.241 0.681 -5.133
H31 1.994 1.909 1.012
H32 4.360 1.397 1.447

Bonds of each atom but hydrogen, with their lengths:
N1: C2 1.398, H18 1.006, H19 1.008
C2: N1 1.398, C3 1.395, C17 1.396
C3: C2 1.395, C4 1.389, H20 1.082
C4: C3 1.389, C5 1.392, H21 1.080
C5: C4 1.392, C6 1.505, C16 1.392
C6: C5 1.505, O7 1.416, C8 1.528, H22 1.095
O7: C6 1.416, H23 0.963
C8: C6 1.528, C9 1.510, H24 1.094, H25 1.093
C9: C8 1.510, O10 1.216, C11 1.508
O10: C9 1.216
C11: C9 1.508, C12 1.514, H26 1.092, H27 1.092
C12: C11 1.514, C13 1.501, H28 1.089, H29 1.089
C13: C12 1.501, O14 1.204, O15 1.348
O14: C13 1.204
O15: C13 1.348, H30 0.965
C16: C5 1.392, C17 1.388, H31 1.084
C17: C2 1.396, C16 1.388, H32 1.083

Double bonds: C9=O10, C13=O14
Aromatic bonds: C2:C3, C2:C17, C3:C4, C4:C5, C5:C16, C16:C17

SMILES: Nc1ccc([C@H](O)CC(=O)CCC(=O)O)cc1